Computed electron affinities of radicals (isolated molecules, 298.15 K, machine-learned potential, ±1.8 kJ/mol):

radical        anion           electron affinity (kJ/mol)
N=C[CH]C(N)=O  N=C[CH-]C(N)=O  214.6
[NH]C(=O)CC=N  N=CCC([NH-])=O  306.3
[O]C1CNC1Cl    [O-]C1CNC1Cl    242.7